Distorted molecules, calculated positions (Å) and forces (eV/Å, ±0.009). Atoms in the order of the SMILES, hydrogens last

# O=C(O)[C@H]1C=C[C@@H](c2ccco2)C=C1

Energy above the relaxed shape: 0.522 eV

atom x y z Fx Fy Fz
O1 2.577 2.507 2.008 6.115 5.911 4.753
C2 1.907 1.821 1.460 -7.326 -7.369 -5.901
O3 2.342 0.728 0.716 0.658 0.688 0.548
C4 0.324 1.921 1.396 0.524 0.301 0.266
C5 -0.161 2.168 -0.003 0.210 0.022 0.122
C6 -0.922 1.311 -0.680 -0.028 -0.021 -0.007
C7 -1.366 -0.017 -0.129 0.001 -0.008 0.000
C8 -0.687 -1.130 -0.863 0.019 -0.026 -0.027
C9 -1.112 -2.163 -1.630 -0.012 0.024 0.012
C10 0.062 -2.876 -2.042 0.002 -0.016 -0.004
C11 1.112 -2.223 -1.495 -0.013 0.003 0.008
O12 0.676 -1.152 -0.770 -0.003 -0.014 -0.007
C13 -1.095 -0.134 1.347 -0.015 -0.007 -0.006
C14 -0.334 0.725 2.022 0.227 0.110 0.017
H15 1.639 0.217 0.287 -0.124 0.317 0.220
H16 0.141 2.803 2.010 -0.208 0.071 0.030
H17 0.148 3.097 -0.467 -0.014 -0.004 -0.016
H18 -1.225 1.540 -1.694 0.000 0.005 0.006
H19 -2.436 -0.146 -0.312 0.007 0.004 0.002
H20 -2.136 -2.389 -1.872 -0.002 -0.002 -0.002
H21 0.112 -3.755 -2.660 0.006 0.011 0.006
H22 2.174 -2.375 -1.515 0.004 0.009 0.001
H23 -1.528 -0.987 1.854 -0.004 0.005 -0.005
H24 -0.153 0.569 3.079 -0.021 -0.014 -0.014

# C=CC/N=C/C=C\C#CC

Energy above the relaxed shape: 0.481 eV

atom x y z Fx Fy Fz
C1 -2.086 -1.488 3.073 2.043 0.932 -0.497
C2 -1.558 -0.244 3.108 0.187 -1.251 -0.856
C3 -0.218 0.098 2.493 -0.345 -0.106 -0.579
N4 -0.351 1.236 1.543 -1.285 -0.121 4.696
C5 -0.011 1.039 0.392 1.708 -1.912 -3.958
C6 -0.103 2.058 -0.625 -0.799 0.358 2.145
C7 0.232 1.891 -1.867 1.397 -1.053 -3.459
C8 0.818 0.694 -2.454 0.711 -1.965 -0.727
C9 1.292 -0.321 -2.995 -1.612 3.699 1.729
C10 1.838 -1.491 -3.606 0.993 -0.796 2.030
H11 -3.000 -1.705 3.529 -1.283 -0.282 0.529
H12 -1.519 -2.314 2.634 -0.271 0.304 0.119
H13 -2.118 0.567 3.514 -0.246 0.446 0.327
H14 0.443 0.451 3.273 0.258 0.030 0.249
H15 0.234 -0.823 2.027 -0.357 0.823 0.237
H16 0.402 0.057 0.050 -0.232 0.499 0.155
H17 -0.524 2.979 -0.293 -0.178 0.578 0.084
H18 0.132 2.686 -2.597 -0.141 0.151 0.202
H19 2.920 -1.399 -3.697 -0.024 -0.103 -0.050
H20 1.613 -2.342 -2.933 0.241 0.197 -0.561
H21 1.421 -1.656 -4.540 -0.764 -0.429 -1.814

# N#Cc1ccc([C@@H](C=O)/C=C\c2ccco2)cc1

Energy above the relaxed shape: 0.383 eV

atom x y z Fx Fy Fz
N1 -2.793 5.287 -0.483 0.029 -0.079 -0.015
C2 -2.076 4.377 -0.482 0.184 0.086 0.109
C3 -1.190 3.249 -0.482 -1.805 -0.974 -1.170
C4 -1.582 2.057 -1.089 -0.378 -0.136 -0.217
C5 -0.721 0.968 -1.085 0.002 0.011 -0.007
C6 0.530 1.055 -0.478 0.209 -0.379 -0.028
C7 1.468 -0.139 -0.450 -0.025 -0.064 -0.071
C8 2.784 0.299 -1.067 0.021 0.006 0.056
O9 3.830 0.374 -0.472 -0.043 0.004 -0.033
C10 1.653 -0.659 0.945 -0.023 -0.024 0.021
C11 0.959 -1.643 1.537 0.004 0.013 -0.012
C12 -0.109 -2.461 1.012 -0.003 -0.011 -0.008
C13 -0.796 -3.486 1.596 0.013 0.011 0.005
C14 -1.741 -3.949 0.634 -0.005 -0.002 0.004
C15 -1.566 -3.177 -0.465 0.034 0.016 0.014
O16 -0.577 -2.263 -0.258 -0.015 -0.008 0.003
C17 0.915 2.255 0.124 0.866 -2.324 -0.435
C18 0.035 3.257 0.078 1.756 5.927 2.912
H19 -2.554 1.989 -1.556 -0.011 -0.059 -0.028
H20 -1.025 0.038 -1.544 -0.006 0.000 0.002
H21 1.050 -0.906 -1.102 0.019 0.001 0.011
H22 2.715 0.587 -2.130 0.007 -0.005 -0.014
H23 2.427 -0.172 1.522 0.013 0.009 0.004
H24 1.212 -1.889 2.560 0.004 0.001 0.000
H25 -0.635 -3.858 2.593 -0.004 0.004 -0.013
H26 -2.454 -4.747 0.742 -0.010 -0.009 0.004
H27 -2.035 -3.149 -1.430 -0.007 0.002 -0.011
H28 1.887 2.334 0.595 -0.126 0.171 0.004
H29 0.361 4.279 0.588 -0.699 -2.186 -1.091